Computed enthalpies of isomers (isolated molecules, 298.15 K)

C10H14O3 (±0.2 kcal/mol)

isomer: relative enthalpy (kcal/mol)
C=CC/C=C/O[C@H](C=C)C(=O)OC: 0.0
C=CC/C=C\O[C@H](C=C)C(=O)OC: 1.0

C6H11NOS (±0.19 kcal/mol)

O/N=C\[C@H]1CCC[C@@H]1S: 0.6
O/N=C/[C@H]1CCC[C@@H]1S: 0.0
O/N=C\[C@H]1CCC[C@H]1S: 0.6
O/N=C/[C@H]1CCC[C@H]1S: 0.7

C6H8N2S (±0.4 kcal/mol)

CSc1ccc(C)nn1: 24.5
C=C(NC)c1ccns1: 21.2
C=Cc1nc(CN)cs1: 16.3
C1CCc2snnc2C1: 15.4
Nc1csc(C2CC2)n1: 18.3
CCc1ccnc(S)n1: 0.4
Nc1nc(C2CC2)cs1: 19.4
C=Cc1csc(CN)n1: 16.3
CSc1nnccc1C: 24.3
CSc1ccnc(C)n1: 0.0
CCc1ccc(S)nn1: 24.6
c1nsc2c1CCCN2: 7.9